Calculated acidities (isolated molecules, 298.15 K, from a machine-learned potential, ±0.02 eV)

N#CCCC(O)=Cc1cccs1

ion formed: atom; deprotonation enthalpy (eV)
N#CCCC([O-])=Cc1cccs1: O; 14.314
N#C[CH-]CC(O)=Cc1cccs1: C; 15.960

N#Cc1ccc(CC(O)=Cc2ccccc2)cc1

N#Cc1ccc(CC([O-])=Cc2ccccc2)cc1: O; 14.383

NC(=O)C=C(O)CB(O)O

NC(=O)C=C([O-])CB(O)O: O; 14.393
NC(=O)C=C(O)CB([O-])O: O; 15.248
[NH-]C(=O)C=C(O)CB(O)O: N; 15.395

NC(=O)CC(O)=CCF

NC(=O)CC([O-])=CCF: O; 14.466
[NH-]C(=O)CC(O)=CCF: N; 14.727
NC(=O)[CH-]C(O)=CCF: C; 14.893